# Bonds broken and formed, computed (isolated molecules, 298.15 K, bond dissociation enthalpies in kJ/mol, from a machine-learned potential, ±2 kJ/mol)

NC(O)C(=O)OCF + hydrogen bromide, Br -> O=C(OCF)C(O)Br + ammonia, N: ΔH 1.1 kJ/mol
  broken: C-N in NC(O)C(=O)OCF 312.7, Br-H in hydrogen bromide, Br 364.7
  formed: C-Br in O=C(OCF)C(O)Br 227.7, N-H in ammonia, N 448.6